# Conformers (calculated, isolated molecules, atoms numbered as in the SMILES, hydrogens last, ±0.1 kcal/mol)

## N#Cc1cc(CO)cc(C[C@@]23CCN[C@@H]2N[C@@H](B(O)O)C3)c1

{"conformer": "1", "shape": "C4-C5-C6-O7 -31°; C5-C6-O7-H26 -64°; C8-C9-C10-C11 90°; C9-C10-C11-C12 -49°; N16-C17-B18-O19 -144°", "delta_e_kcal_per_mol": 0.00}
{"conformer": "2", "shape": "C4-C5-C6-O7 -141°; C5-C6-O7-H26 63°; C8-C9-C10-C11 165°; C9-C10-C11-C12 75°; N16-C17-B18-O19 -163°; hydrogen bond O20-H···N16 2.23 Å", "delta_e_kcal_per_mol": 0.18}
{"conformer": "3", "shape": "C4-C5-C6-O7 105°; C5-C6-O7-H26 89°; C8-C9-C10-C11 86°; C9-C10-C11-C12 172°; N16-C17-B18-O19 173°; hydrogen bond O20-H···O7 2.03 Å", "delta_e_kcal_per_mol": 0.96}
{"conformer": "4", "shape": "C4-C5-C6-O7 123°; C5-C6-O7-H26 -62°; C8-C9-C10-C11 87°; C9-C10-C11-C12 -55°; N16-C17-B18-O19 154°", "delta_e_kcal_per_mol": 3.34}
{"conformer": "5", "shape": "C4-C5-C6-O7 -33°; C5-C6-O7-H26 -63°; C8-C9-C10-C11 95°; C9-C10-C11-C12 -166°; N16-C17-B18-O19 16°", "delta_e_kcal_per_mol": 3.77}

## N#Cc1cc(CO)cc(C[C@@]23CCN[C@@H]2N[C@H](B(O)O)C3)c1

{"conformer": "1", "shape": "C4-C5-C6-O7 149°; C5-C6-O7-H26 -59°; C8-C9-C10-C11 83°; C9-C10-C11-C12 177°; N16-C17-B18-O19 26°", "delta_e_kcal_per_mol": 0.00}
{"conformer": "2", "shape": "C4-C5-C6-O7 36°; C5-C6-O7-H26 63°; C8-C9-C10-C11 94°; C9-C10-C11-C12 64°; N16-C17-B18-O19 -158°", "delta_e_kcal_per_mol": 0.16}
{"conformer": "3", "shape": "C4-C5-C6-O7 135°; C5-C6-O7-H26 -63°; C8-C9-C10-C11 -93°; C9-C10-C11-C12 -65°; N16-C17-B18-O19 -155°", "delta_e_kcal_per_mol": 3.08}
{"conformer": "4", "shape": "C4-C5-C6-O7 -140°; C5-C6-O7-H26 63°; C8-C9-C10-C11 89°; C9-C10-C11-C12 -61°; N16-C17-B18-O19 -155°", "delta_e_kcal_per_mol": 3.21}
{"conformer": "5", "shape": "C4-C5-C6-O7 -164°; C5-C6-O7-H26 -175°; C8-C9-C10-C11 -83°; C9-C10-C11-C12 64°; N16-C17-B18-O19 155°", "delta_e_kcal_per_mol": 4.55}

## N#Cc1cc(COc2cccc(OC(F)(F)F)c2)ccn1

{"conformer": "1", "shape": "C4-C5-C6-O7 26°; C5-C6-O7-C8 71°; C6-O7-C8-C9 -179°; C11-C12-O13-C14 170°; C12-O13-C14-F15 -175°", "delta_e_kcal_per_mol": 0.00}
{"conformer": "2", "shape": "C4-C5-C6-O7 158°; C5-C6-O7-C8 -73°; C6-O7-C8-C9 -179°; C11-C12-O13-C14 -172°; C12-O13-C14-F15 57°", "delta_e_kcal_per_mol": 0.03}
{"conformer": "3", "shape": "C4-C5-C6-O7 -156°; C5-C6-O7-C8 72°; C6-O7-C8-C9 180°; C11-C12-O13-C14 171°; C12-O13-C14-F15 66°", "delta_e_kcal_per_mol": 0.03}
{"conformer": "4", "shape": "C4-C5-C6-O7 23°; C5-C6-O7-C8 74°; C6-O7-C8-C9 179°; C11-C12-O13-C14 -2°; C12-O13-C14-F15 -179°", "delta_e_kcal_per_mol": 0.22}
{"conformer": "5", "shape": "C4-C5-C6-O7 18°; C5-C6-O7-C8 75°; C6-O7-C8-C9 -2°; C11-C12-O13-C14 5°; C12-O13-C14-F15 58°", "delta_e_kcal_per_mol": 0.45}

## N#Cc1cc(CS(=O)(=O)CC(F)(F)F)c(CCO)nn1

{"conformer": "1", "shape": "C4-C5-C6-S7 -66°; C5-C6-S7-O8 179°; C6-S7-C10-C11 -82°; S7-C10-C11-F12 -70°; C5-C15-C16-C17 89°", "delta_e_kcal_per_mol": 0.00}
{"conformer": "2", "shape": "C4-C5-C6-S7 -82°; C5-C6-S7-O8 -67°; C6-S7-C10-C11 -75°; S7-C10-C11-F12 -66°; C5-C15-C16-C17 -173°; hydrogen bond O18-H···N19 2.16 Å", "delta_e_kcal_per_mol": 0.03}
{"conformer": "3", "shape": "C4-C5-C6-S7 -82°; C5-C6-S7-O8 70°; C6-S7-C10-C11 -70°; S7-C10-C11-F12 -65°; C5-C15-C16-C17 -175°; hydrogen bond O18-H···N19 2.16 Å", "delta_e_kcal_per_mol": 0.05}
{"conformer": "4", "shape": "C4-C5-C6-S7 54°; C5-C6-S7-O8 -45°; C6-S7-C10-C11 -91°; S7-C10-C11-F12 -71°; C5-C15-C16-C17 104°", "delta_e_kcal_per_mol": 0.38}

## N#Cc1cc(CSCCO)cn1C(=O)C(=O)F

{"conformer": "1", "shape": "C4-C5-C6-S7 -63°; C5-C6-S7-C8 -60°; C6-S7-C8-C9 -69°; S7-C8-C9-O10 -57°; C8-C9-O10-H25 46°", "delta_e_kcal_per_mol": 0.00}
{"conformer": "2", "shape": "C4-C5-C6-S7 65°; C5-C6-S7-C8 65°; C6-S7-C8-C9 94°; S7-C8-C9-O10 -55°; C8-C9-O10-H25 71°", "delta_e_kcal_per_mol": 0.73}
{"conformer": "3", "shape": "C4-C5-C6-S7 60°; C5-C6-S7-C8 63°; C6-S7-C8-C9 -90°; S7-C8-C9-O10 -57°; C8-C9-O10-H25 56°", "delta_e_kcal_per_mol": 1.61}
{"conformer": "4", "shape": "C4-C5-C6-S7 104°; C5-C6-S7-C8 -58°; C6-S7-C8-C9 -68°; S7-C8-C9-O10 -57°; C8-C9-O10-H25 46°", "delta_e_kcal_per_mol": 1.84}
{"conformer": "5", "shape": "C4-C5-C6-S7 66°; C5-C6-S7-C8 -169°; C6-S7-C8-C9 -71°; S7-C8-C9-O10 -58°; C8-C9-O10-H25 48°", "delta_e_kcal_per_mol": 2.09}

## N#Cc1cc(Cl)c2c(O)c(O[C@@H](O)[C@@H]3CS3)oc2c1

{"conformer": "1", "shape": "C7-C8-O9-H21 159°; C8-C10-O11-C12 74°; C10-O11-C12-O13 -66°; O11-C12-O13-H23 158°; O11-C12-C14-C15 -84°; hydrogen bond O9-H···O13 1.97 Å", "delta_e_kcal_per_mol": 0.00}
{"conformer": "2", "shape": "C7-C8-O9-H21 0°; C8-C10-O11-C12 -6°; C10-O11-C12-O13 71°; O11-C12-O13-H23 -84°; O11-C12-C14-C15 155°", "delta_e_kcal_per_mol": 0.03}
{"conformer": "3", "shape": "C7-C8-O9-H21 -163°; C8-C10-O11-C12 -68°; C10-O11-C12-O13 74°; O11-C12-O13-H23 152°; O11-C12-C14-C15 -76°; hydrogen bond O9-H···O13 1.90 Å", "delta_e_kcal_per_mol": 0.65}
{"conformer": "4", "shape": "C7-C8-O9-H21 1°; C8-C10-O11-C12 -7°; C10-O11-C12-O13 71°; O11-C12-O13-H23 -87°; O11-C12-C14-C15 -101°", "delta_e_kcal_per_mol": 0.76}
{"conformer": "5", "shape": "C7-C8-O9-H21 1°; C8-C10-O11-C12 -7°; C10-O11-C12-O13 72°; O11-C12-O13-H23 -83°; O11-C12-C14-C15 32°", "delta_e_kcal_per_mol": 1.87}